## Bond strengths (computed, gas phase, 298.15 K, ±2 kJ/mol)

### CC(O)=CO

| bond | radicals formed | bond dissociation enthalpy (kJ/mol) |
| --- | --- | --- |
| O-H | CC(O)=C[O] + [H] | 294.7 |
| O-H | CC([O])=CO + [H] | 296.7 |
| C-H | [CH2]C(O)=CO + [H] | 359.5 |
| C-C | [CH3] + O[C]=CO | 439.5 |
| C-O | [CH]=C(C)O + [OH] | 455.6 |
| C-O | C[C]=CO + [OH] | 458.6 |
| C-H | CC(O)=[C]O + [H] | 467.5 |

### CC(=O)NC1CCN(S)C(=O)C1

| bond | radicals formed | bond dissociation enthalpy (kJ/mol) |
| --- | --- | --- |
| N-S | CC(=O)NC1CC[N]C(=O)C1 + [SH] | 285.2 |
| S-H | CC(=O)NC1CCN([S])C(=O)C1 + [H] | 319.0 |
| C-C | [CH3] + O=[C]NC1CCN(S)C(=O)C1 | 372.0 |
| C-H | CC(=O)NC1C[CH]N(S)C(=O)C1 + [H] | 383.5 |
| C-H | CC(=O)NC1[CH]C(=O)N(S)CC1 + [H] | 394.4 |
| C-H | CC(=O)N[C]1CCN(S)C(=O)C1 + [H] | 398.1 |
| C-N | CC([NH])=O + O=C1C[CH]CCN1S | 402.5 |
| C-N | C[C]=O + [NH]C1CCN(S)C(=O)C1 | 406.2 |
| C-H | [CH2]C(=O)NC1CCN(S)C(=O)C1 + [H] | 412.9 |
| C-H | CC(=O)NC1[CH]CN(S)C(=O)C1 + [H] | 423.1 |
| N-H | CC(=O)[N]C1CCN(S)C(=O)C1 + [H] | 452.0 |

### CN(C=CF)CP(C)C

| bond | radicals formed | bond dissociation enthalpy (kJ/mol) |
| --- | --- | --- |
| C-N | C[N]C=CF + [CH2]P(C)C | 249.3 |
| C-P | [CH2]N(C)C=CF + C[P]C | 262.4 |
| C-N | [CH3] + CP(C)C[N]C=CF | 263.3 |
| C-P | C[P]CN(C)C=CF + [CH3] | 313.7 |
| C-H | CN([CH]P(C)C)C=CF + [H] | 364.9 |
| C-H | [CH2]N(C=CF)CP(C)C + [H] | 382.5 |
| C-N | C[N]CP(C)C + [CH]=CF | 388.9 |
| C-H | [CH2]P(C)CN(C)C=CF + [H] | 411.6 |
| C-H | CN([C]=CF)CP(C)C + [H] | 433.0 |
| C-H | CN(C=[C]F)CP(C)C + [H] | 474.5 |
| C-F | [CH]=CN(C)CP(C)C + [F] | 506.5 |

### COC(=O)C=CCOC(C)=O

| bond | radicals formed | bond dissociation enthalpy (kJ/mol) |
| --- | --- | --- |
| C-O | [CH2]C=CC(=O)OC + CC([O])=O | 299.2 |
| C-H | COC(=O)C=C[CH]OC(C)=O + [H] | 338.0 |
| C-O | [CH3] + CC(=O)OCC=CC([O])=O | 368.1 |
| C-C | COC(=O)C=CCO[C]=O + [CH3] | 397.4 |
| C-H | [CH2]C(=O)OCC=CC(=O)OC + [H] | 412.2 |
| C-H | [CH2]OC(=O)C=CCOC(C)=O + [H] | 414.3 |
| C-O | COC(=O)C=CC[O] + C[C]=O | 417.7 |
| C-O | C[O] + CC(=O)OCC=C[C]=O | 418.8 |
| C-C | [CH]=CC(=O)OC + [CH2]OC(C)=O | 426.0 |
| C-C | CO[C]=O + [CH]=CCOC(C)=O | 445.2 |
| C-H | COC(=O)C=[C]COC(C)=O + [H] | 464.4 |
| C-H | COC(=O)[C]=CCOC(C)=O + [H] | 473.3 |

### CNC(=O)CC1CO1

| bond | radicals formed | bond dissociation enthalpy (kJ/mol) |
| --- | --- | --- |
| C-C | CN[C]=O + [CH2]C1CO1 | 363.0 |
| C-H | [CH2]NC(=O)CC1CO1 + [H] | 390.6 |
| C-C | [CH2]C(=O)NC + [CH]1CO1 | 393.6 |
| C-H | CNC(=O)[CH]C1CO1 + [H] | 394.2 |
| C-N | [CH3] + [NH]C(=O)CC1CO1 | 405.6 |
| C-N | C[NH] + O=[C]CC1CO1 | 413.6 |
| C-H | CNC(=O)C[C]1CO1 + [H] | 429.8 |
| C-H | CNC(=O)CC1[CH]O1 + [H] | 436.5 |
| N-H | C[N]C(=O)CC1CO1 + [H] | 456.7 |

### C=Cc1c(C)cccc1O

| bond | radicals formed | bond dissociation enthalpy (kJ/mol) |
| --- | --- | --- |
| O-H | C=Cc1c(C)cccc1[O] + [H] | 360.3 |
| C-H | [CH2]c1cccc(O)c1C=C + [H] | 374.4 |
| C-H | C=[C]c1c(C)cccc1O + [H] | 416.7 |
| C-C | C=Cc1[c]cccc1O + [CH3] | 431.3 |
| C-H | [CH]=Cc1c(C)cccc1O + [H] | 453.1 |
| C-O | C=Cc1[c]cccc1C + [OH] | 464.7 |
| C-H | C=Cc1c(C)c[c]cc1O + [H] | 471.2 |
| C-H | C=Cc1c(C)[c]ccc1O + [H] | 474.6 |
| C-H | C=Cc1c(O)[c]ccc1C + [H] | 480.7 |
| C-C | [CH]=C + Cc1[c]c(O)ccc1 | 484.6 |

### COCC=C=CF

| bond | radicals formed | bond dissociation enthalpy (kJ/mol) |
| --- | --- | --- |
| C-O | C[O] + [CH2]C=C=CF | 297.9 |
| C-C | [CH2]OC + [CH]=C=CF | 313.3 |
| C-H | CO[CH]C=C=CF + [H] | 341.5 |
| C-O | [CH3] + [O]CC=C=CF | 351.8 |
| C-H | COC[C]=C=CF + [H] | 368.6 |
| C-H | [CH2]OCC=C=CF + [H] | 405.6 |
| C-F | [CH]=C=CCOC + [F] | 409.0 |
| C-H | COCC=C=[C]F + [H] | 433.7 |

### C=CC(NC=CCCl)c1ccc(C(F)(F)F)cc1

| bond | radicals formed | bond dissociation enthalpy (kJ/mol) |
| --- | --- | --- |
| C-N | C=C[CH]c1ccc(C(F)(F)F)cc1 + [NH]C=CCCl | 209.9 |
| C-Cl | [CH2]C=CNC(C=C)c1ccc(C(F)(F)F)cc1 + [Cl] | 286.7 |
| C-H | C=C[C](NC=CCCl)c1ccc(C(F)(F)F)cc1 + [H] | 312.5 |
| C-C | C=C[CH]NC=CCCl + FC(F)(F)c1cc[c]cc1 | 342.7 |
| C-C | [CH]=C + FC(F)(F)c1ccc([CH]NC=CCCl)cc1 | 347.3 |
| C-H | C=CC(NC=C[CH]Cl)c1ccc(C(F)(F)F)cc1 + [H] | 350.9 |
| N-H | C=CC([N]C=CCCl)c1ccc(C(F)(F)F)cc1 + [H] | 361.3 |
| C-C | [CH]=CNC(C=C)c1ccc(C(F)(F)F)cc1 + [CH2]Cl | 427.9 |
| C-N | C=CC([NH])c1ccc(C(F)(F)F)cc1 + [CH]=CCCl | 428.0 |
| C-H | C=CC(N[C]=CCCl)c1ccc(C(F)(F)F)cc1 + [H] | 453.9 |
| C-H | C=[C]C(NC=CCCl)c1ccc(C(F)(F)F)cc1 + [H] | 455.0 |
| C-C | C=CC(NC=CCCl)c1cc[c]cc1 + F[C](F)F | 463.9 |
| C-H | [CH]=CC(NC=CCCl)c1ccc(C(F)(F)F)cc1 + [H] | 464.9 |
| C-H | C=CC(NC=[C]CCl)c1ccc(C(F)(F)F)cc1 + [H] | 466.4 |
| C-H | C=CC(NC=CCCl)c1[c]cc(C(F)(F)F)cc1 + [H] | 474.6 |
| C-H | C=CC(NC=CCCl)c1c[c]c(C(F)(F)F)cc1 + [H] | 477.5 |
| C-F | C=CC(NC=CCCl)c1ccc([C](F)F)cc1 + [F] | 498.8 |